Torsional profiles (calculated, isolated molecules, the rest relaxed at each angle, atoms numbered as in the SMILES, hydrogens last, from a machine-learned potential, ±0.4 kJ/mol)

N#CCC[SiH3]

C2-C3-C4-Si5 angle (degrees): torsional energy (kJ/mol)
0: 14
60: 2
120: 12
180: 0
240: 12
300: 2

COCc1ccncc1

C1-O2-C3-C4 angle (degrees): torsional energy (kJ/mol)
0: 23
60: 1
120: 9
180: 0
240: 9
300: 1